Bond strengths (calculated, gas phase, 298.15 K, machine-learned potential, ±0.018 eV)

O=C(OCCO)C(O)CO

{"bond": "C-O", "radicals_formed": "O=[C]C(O)CO + [O]CCO", "bond_dissociation_enthalpy_ev": 4.418}
{"bond": "C-O", "radicals_formed": "[O]C(=O)C(O)CO + [CH2]CO", "bond_dissociation_enthalpy_ev": 4.055}
{"bond": "C-C", "radicals_formed": "[CH2]OC(=O)C(O)CO + [CH2]O", "bond_dissociation_enthalpy_ev": 3.800}
{"bond": "C-O", "radicals_formed": "[CH2]COC(=O)C(O)CO + [OH] (hydroxyl radical)", "bond_dissociation_enthalpy_ev": 4.125}
{"bond": "C-C", "radicals_formed": "O=[C]OCCO + O[CH]CO", "bond_dissociation_enthalpy_ev": 3.904}
{"bond": "C-O", "radicals_formed": "O=C([CH]CO)OCCO + [OH] (hydroxyl radical)", "bond_dissociation_enthalpy_ev": 3.980}
{"bond": "C-C", "radicals_formed": "O=C([CH]O)OCCO + [CH2]O", "bond_dissociation_enthalpy_ev": 3.217}
{"bond": "C-O", "radicals_formed": "[CH2]C(O)C(=O)OCCO + [OH] (hydroxyl radical)", "bond_dissociation_enthalpy_ev": 4.204}
{"bond": "C-H", "radicals_formed": "O=C(O[CH]CO)C(O)CO + [H] (hydrogen atom)", "bond_dissociation_enthalpy_ev": 4.324}
{"bond": "C-H", "radicals_formed": "O=C(OC[CH]O)C(O)CO + [H] (hydrogen atom)", "bond_dissociation_enthalpy_ev": 4.047}
{"bond": "O-H", "radicals_formed": "[O]CCOC(=O)C(O)CO + [H] (hydrogen atom)", "bond_dissociation_enthalpy_ev": 4.660}
{"bond": "C-H", "radicals_formed": "O=C(OCCO)[C](O)CO + [H] (hydrogen atom)", "bond_dissociation_enthalpy_ev": 3.715}
{"bond": "O-H", "radicals_formed": "[O]C(CO)C(=O)OCCO + [H] (hydrogen atom)", "bond_dissociation_enthalpy_ev": 4.746}
{"bond": "C-H", "radicals_formed": "O=C(OCCO)C(O)[CH]O + [H] (hydrogen atom)", "bond_dissociation_enthalpy_ev": 4.161}
{"bond": "O-H", "radicals_formed": "[O]CC(O)C(=O)OCCO + [H] (hydrogen atom)", "bond_dissociation_enthalpy_ev": 4.658}

ClCC1CN1

{"bond": "C-Cl", "radicals_formed": "[Cl] (chlorine atom) + [CH2]C1CN1", "bond_dissociation_enthalpy_ev": 3.541}
{"bond": "C-C", "radicals_formed": "[CH2]Cl + [CH]1CN1", "bond_dissociation_enthalpy_ev": 4.132}
{"bond": "C-H", "radicals_formed": "Cl[CH]C1CN1 + [H] (hydrogen atom)", "bond_dissociation_enthalpy_ev": 4.126}
{"bond": "C-H", "radicals_formed": "ClC[C]1CN1 + [H] (hydrogen atom)", "bond_dissociation_enthalpy_ev": 4.405}
{"bond": "C-H", "radicals_formed": "ClCC1[CH]N1 + [H] (hydrogen atom)", "bond_dissociation_enthalpy_ev": 4.545}
{"bond": "N-H", "radicals_formed": "ClCC1C[N]1 + [H] (hydrogen atom)", "bond_dissociation_enthalpy_ev": 4.141}

N#CCN=[N+]=[N-]

{"bond": "C-C", "radicals_formed": "[C]#N + [CH2]N=[N+]=[N-]", "bond_dissociation_enthalpy_ev": 4.620}
{"bond": "C-N", "radicals_formed": "[CH2]C#N + [N]=[N+]=[N-]", "bond_dissociation_enthalpy_ev": 2.587}
{"bond": "C-H", "radicals_formed": "N#C[CH]N=[N+]=[N-] + [H] (hydrogen atom)", "bond_dissociation_enthalpy_ev": 3.622}